## Conformers (calculated, gas phase, atoms numbered as in the SMILES, hydrogens last, ±0.004 eV)

### CN(C)c1cc(NC(=O)n2cccn2)cc2ccccc12

| conformer | shape | energy above the lowest (eV) |
| --- | --- | --- |
| 1 | C1-N2-C4-C5 110°; C5-C6-N7-C8 -180°; C6-N7-C8-O9 -1°; N7-C8-N10-C11 180°; hydrogen bond N7-H···N14 2.11 Å | 0.000 |
| 2 | C1-N2-C4-C5 -18°; C5-C6-N7-C8 -2°; C6-N7-C8-O9 0°; N7-C8-N10-C11 180°; hydrogen bond N7-H···N14 2.10 Å | 0.004 |

### CN(C)c1cc(NN)ncn1

| conformer | shape | energy above the lowest (eV) |
| --- | --- | --- |
| 1 | C1-N2-C4-C5 -166°; C5-C6-N7-N8 165°; C6-N7-N8-H20 85° | 0.000 |
| 2 | C1-N2-C4-C5 -168°; C5-C6-N7-N8 19°; C6-N7-N8-H20 38° | 0.009 |
| 3 | C1-N2-C4-C5 10°; C5-C6-N7-N8 20°; C6-N7-N8-H20 -143° | 0.018 |
| 4 | C1-N2-C4-C5 -10°; C5-C6-N7-N8 19°; C6-N7-N8-H20 -144° | 0.019 |

### CN(C)c1cc(NO)c2ccccc2c1C(C)(C)C

| conformer | shape | energy above the lowest (eV) |
| --- | --- | --- |
| 1 | C1-N2-C4-C5 99°; C5-C6-N7-O8 16°; C6-N7-O8-H28 -123°; C14-C15-C16-C17 -72° | 0.000 |
| 2 | C1-N2-C4-C5 -63°; C5-C6-N7-O8 -14°; C6-N7-O8-H28 121°; C14-C15-C16-C17 180° | 0.002 |
| 3 | C1-N2-C4-C5 -72°; C5-C6-N7-O8 -15°; C6-N7-O8-H28 121°; C14-C15-C16-C17 -58° | 0.005 |
| 4 | C1-N2-C4-C5 43°; C5-C6-N7-O8 103°; C6-N7-O8-H28 128°; C14-C15-C16-C17 -171° | 0.077 |

### CN(C)c1cc(NO)ccc1S(C)(=O)=O

| conformer | shape | energy above the lowest (eV) |
| --- | --- | --- |
| 1 | C1-N2-C4-C5 -96°; C5-C6-N7-O8 -25°; C6-N7-O8-H24 123°; C10-C11-S12-C13 -117° | 0.000 |
| 2 | C1-N2-C4-C5 31°; C5-C6-N7-O8 25°; C6-N7-O8-H24 -123°; C10-C11-S12-C13 -117° | 0.000 |
| 3 | C1-N2-C4-C5 -95°; C5-C6-N7-O8 -159°; C6-N7-O8-H24 -122°; C10-C11-S12-C13 -116° | 0.014 |

### CN(C)c1cc(NO)ccn1

| conformer | shape | energy above the lowest (eV) |
| --- | --- | --- |
| 1 | C1-N2-C4-C5 165°; C5-C6-N7-O8 -23°; C6-N7-O8-H20 121° | 0.000 |
| 2 | C1-N2-C4-C5 -162°; C5-C6-N7-O8 157°; C6-N7-O8-H20 120° | 0.023 |
| 3 | C1-N2-C4-C5 -14°; C5-C6-N7-O8 -157°; C6-N7-O8-H20 -120° | 0.025 |

### CN(C)c1cc(O)c(F)cc1SCC(=O)Nc1ccns1

| conformer | shape | energy above the lowest (eV) |
| --- | --- | --- |
| 1 | C1-N2-C4-C5 -22°; C5-C6-O7-H29 -179°; C10-C11-S12-C13 96°; C11-S12-C13-C14 117°; S12-C13-C14-O15 134° | 0.000 |
| 2 | C1-N2-C4-C5 -112°; C5-C6-O7-H29 180°; C10-C11-S12-C13 -68°; C11-S12-C13-C14 -73°; S12-C13-C14-O15 176° | 0.030 |
| 3 | C1-N2-C4-C5 -104°; C5-C6-O7-H29 179°; C10-C11-S12-C13 -98°; C11-S12-C13-C14 -121°; S12-C13-C14-O15 -128° | 0.061 |
| 4 | C1-N2-C4-C5 -22°; C5-C6-O7-H29 179°; C10-C11-S12-C13 126°; C11-S12-C13-C14 -41°; S12-C13-C14-O15 139° | 0.143 |